## Computed reaction enthalpies from bond strengths (gas phase, 298.15 K, bond dissociation enthalpies in kcal/mol, ±0.5 kcal/mol)

C=Cc1ccc(Cl)o1 + chloromethane (CCl) -> propene (C=CC) + Clc1ccc(Cl)o1; broken C-C in C=Cc1ccc(Cl)o1 127.0, C-Cl in chloromethane (CCl) 83.6; formed C-C in propene (C=CC) 101.1, C-Cl in Clc1ccc(Cl)o1 101.1; ΔH 210.6 - 202.2 = 8.4 kcal/mol

CC(=O)Nc1ccc(C=O)o1 + chloromethane (CCl) -> methane (C) + CC(=O)Nc1oc(C=O)cc1Cl; broken H-C in CC(=O)Nc1ccc(C=O)o1 121.9, C-Cl in chloromethane (CCl) 83.6; formed H-C in methane (C) 104.7, C-Cl in CC(=O)Nc1oc(C=O)cc1Cl 98.7; ΔH 205.5 - 203.4 = 2.1 kcal/mol